Isomers, computed (gas phase, 298.15 K)

C7H10ClNO2 (±0.2 kcal/mol)

isomer: relative enthalpy (kcal/mol)
O=C[C@H]1CC[C@H]2NCO[C@]12Cl: 13.2
O=C[C@H]1CC[C@@H]2NCO[C@@]12Cl: 13.0
O=C[C@H]1CC[C@@H]2NCO[C@]12Cl: 0.9
O=C[C@H]1CC[C@H]2NCO[C@@]12Cl: 0.0

C11H13Cl2N (±0.2 kcal/mol)

C[C@]1(Cl)Cc2ccc(N)cc2C[C@H]1Cl: 0.4
C[C@]1(Cl)Cc2ccc(N)cc2C[C@@H]1Cl: 0.0

C12H10N2O2 (±0.7 kcal/mol)

C=Cc1ccc(-c2ccc([N+](=O)[O-])cc2)[nH]1: 77.0
CC(=O)Oc1ncc(-c2ccccc2)cn1: 0.0

C10H17NO2 (±0.2 kcal/mol)

CC(=O)NC/C=C/C(=O)CC(C)C: 0.3
CC(=O)NC/C=C\C(=O)CC(C)C: 0.0

C8H11BBrNO2 (±0.6 kcal/mol)

Nc1ccc(C[C@H](Br)B(O)O)cc1: 9.8
Nc1ccc([C@H](Br)CB(O)O)cc1: 9.2
OB(O)n1cc(Br)c2c1CCCC2: 0.0

C7H10N4O4S (±0.3 kcal/mol)

CC(=O)N/C(=N/O)c1cnc(S(C)(=O)=O)[nH]1: 2.7
CC(=O)N/C(=N\O)c1cnc(S(C)(=O)=O)[nH]1: 0.0